## Reaction energies, calculated (isolated molecules, 298.15 K, ±3 kJ/mol)

reaction	type	heat of reaction (kJ/mol)
CC(C)c1cccc(F)c1 + ClCl (chlorine) → CC(C)c1cc(F)cc(Cl)c1 + Cl (hydrogen chloride)	chlorination of the aromatic ring	-121
CC(C)c1cccc(F)c1 + ClCl (chlorine) → CC(C)(Cl)c1cccc(F)c1 + Cl (hydrogen chloride)	chlorination of a saturated carbon	-128
CC(C)c1cccc(F)c1 + C (methane) → CCC (propane) + Cc1cccc(F)c1	exchange of groups with methane	16
CC(C)c1cccc(F)c1 + O[N+](=O)[O-] (nitric acid) → CC(C)c1cccc(F)c1[N+](=O)[O-] + O (water)	nitration of the aromatic ring with nitric acid	-94
CC(C)c1cccc(F)c1 + O[N+](=O)[O-] (nitric acid) → CC(C)c1cc(F)ccc1[N+](=O)[O-] + O (water)	nitration of the aromatic ring with nitric acid	-113
CC(C)c1cccc(F)c1 + ClCl (chlorine) → CC(CCl)c1cccc(F)c1 + Cl (hydrogen chloride)	chlorination of a saturated carbon	-119
CC(C)c1cccc(F)c1 + ClCl (chlorine) → CC(C)c1ccc(Cl)c(F)c1 + Cl (hydrogen chloride)	chlorination of the aromatic ring	-112
CC(C)c1cccc(S(C)(=O)=O)c1 + ClCl (chlorine) → CC(C)c1cccc(S(=O)(=O)CCl)c1 + Cl (hydrogen chloride)	chlorination of a saturated carbon	-98
CC(C)c1cccc(S(C)(=O)=O)c1 + O[N+](=O)[O-] (nitric acid) → CC(C)c1cc([N+](=O)[O-])cc(S(C)(=O)=O)c1 + O (water)	nitration of the aromatic ring with nitric acid	-120
CC(C)c1cccc(S(C)(=O)=O)c1 + C (methane) → CCC (propane) + Cc1cccc(S(C)(=O)=O)c1	exchange of groups with methane	17
CC(C)c1cccc(S(C)(=O)=O)c1 + ClCl (chlorine) → CC(C)c1cccc(S(C)(=O)=O)c1Cl + Cl (hydrogen chloride)	chlorination of the aromatic ring	-104
CC(C)c1cccc(S(C)(=O)=O)c1 + ClCl (chlorine) → CC(C)c1ccc(Cl)c(S(C)(=O)=O)c1 + Cl (hydrogen chloride)	chlorination of the aromatic ring	-107
CC(C)c1cccc(S(C)(=O)=O)c1 + O[N+](=O)[O-] (nitric acid) → CC(C)c1cccc(S(C)(=O)=O)c1[N+](=O)[O-] + O (water)	nitration of the aromatic ring with nitric acid	-95
CC(C)c1cccc(S(C)(=O)=O)c1 + ClCl (chlorine) → CC(CCl)c1cccc(S(C)(=O)=O)c1 + Cl (hydrogen chloride)	chlorination of a saturated carbon	-119
CC(C)c1cccc([N+](=O)[O-])c1 + O[N+](=O)[O-] (nitric acid) → CC(C)c1cc([N+](=O)[O-])cc([N+](=O)[O-])c1 + O (water)	nitration of the aromatic ring with nitric acid	-117
CC(C)c1cccc([N+](=O)[O-])c1 + ClCl (chlorine) → CC(CCl)c1cccc([N+](=O)[O-])c1 + Cl (hydrogen chloride)	chlorination of a saturated carbon	-118
CC(C)c1cccc([N+](=O)[O-])c1 + ClCl (chlorine) → CC(C)(Cl)c1cccc([N+](=O)[O-])c1 + Cl (hydrogen chloride)	chlorination of a saturated carbon	-128
CC(C)c1cccc([N+](=O)[O-])c1 + ClCl (chlorine) → CC(C)c1cc([N+](=O)[O-])ccc1Cl + Cl (hydrogen chloride)	chlorination of the aromatic ring	-118
CC(C)c1cccc([N+](=O)[O-])c1 + 3 [H][H] (hydrogen) → CC(C)c1cccc(N)c1 + 2 O (water)	reduction of the nitro group with hydrogen	-455
CC(C)c1cccc([N+](=O)[O-])c1 + ClCl (chlorine) → CC(C)c1cccc([N+](=O)[O-])c1Cl + Cl (hydrogen chloride)	chlorination of the aromatic ring	-91
CC(C)c1cccc([N+](=O)[O-])c1 + C (methane) → CC (ethane) + CCc1cccc([N+](=O)[O-])c1	exchange of groups with methane	16
CC(C)c1cccc([N+](=O)[O-])c1 + O[N+](=O)[O-] (nitric acid) → CC(C)c1cc([N+](=O)[O-])ccc1[N+](=O)[O-] + O (water)	nitration of the aromatic ring with nitric acid	-105
CCc1cccc(Br)c1 + ClCl (chlorine) → CCc1cc(Cl)cc(Br)c1 + Cl (hydrogen chloride)	chlorination of the aromatic ring	-121
CCc1cccc(Br)c1 + ClCl (chlorine) → CCc1ccc(Cl)c(Br)c1 + Cl (hydrogen chloride)	chlorination of the aromatic ring	-114
CCc1cccc(Br)c1 + O[N+](=O)[O-] (nitric acid) → CCc1cc(Br)ccc1[N+](=O)[O-] + O (water)	nitration of the aromatic ring with nitric acid	-115
CCc1cccc(Br)c1 + C (methane) → CC (ethane) + Cc1cccc(Br)c1	exchange of groups with methane	11
CCc1cccc(Br)c1 + O[N+](=O)[O-] (nitric acid) → CCc1ccc([N+](=O)[O-])c(Br)c1 + O (water)	nitration of the aromatic ring with nitric acid	-99
CCc1cccc(Br)c1 + Cl (hydrogen chloride) → CCc1cccc(Cl)c1 + Br (hydrogen bromide)	exchange of bromine for chlorine	5
CCc1cccc(Br)c1 + ClCl (chlorine) → ClCCc1cccc(Br)c1 + Cl (hydrogen chloride)	chlorination of a saturated carbon	-119
CCc1cccc(Br)c1 + ClCl (chlorine) → CC(Cl)c1cccc(Br)c1 + Cl (hydrogen chloride)	chlorination of a saturated carbon	-124
CCc1cccc(C(=O)OC)c1 + O (water) → CCc1cccc(C(=O)O)c1 + CO (methanol)	hydrolysis of the C(=O)-O bond	20
CCc1cccc(C(=O)OC)c1 + ClCl (chlorine) → CCc1cc(C(=O)OC)ccc1Cl + Cl (hydrogen chloride)	chlorination of the aromatic ring	-125
CCc1cccc(C(=O)OC)c1 + ClCl (chlorine) → COC(=O)c1cccc(C(C)Cl)c1 + Cl (hydrogen chloride)	chlorination of a saturated carbon	-125
CCc1cccc(C(=O)OC)c1 + C (methane) → CC (ethane) + COC(=O)c1cccc(C)c1	exchange of groups with methane	11
CCc1cccc(C(=O)OC)c1 + O[N+](=O)[O-] (nitric acid) → CCc1cc(C(=O)OC)cc([N+](=O)[O-])c1 + O (water)	nitration of the aromatic ring with nitric acid	-126
CCc1cccc(C(=O)OC)c1 + O[N+](=O)[O-] (nitric acid) → CCc1cc(C(=O)OC)ccc1[N+](=O)[O-] + O (water)	nitration of the aromatic ring with nitric acid	-115
CCc1cccc(C(=O)OC)c1 + C (methane) → CCc1cccc(C)c1 + COC=O (methyl formate)	exchange of groups with methane	42
CCc1cccc(C(=O)OC)c1 + ClCl (chlorine) → CCc1cc(Cl)cc(C(=O)OC)c1 + Cl (hydrogen chloride)	chlorination of the aromatic ring	-122
CCc1cccc(C(F)(F)F)c1 + O[N+](=O)[O-] (nitric acid) → CCc1cc([N+](=O)[O-])cc(C(F)(F)F)c1 + O (water)	nitration of the aromatic ring with nitric acid	-121
CCc1cccc(C(F)(F)F)c1 + ClCl (chlorine) → FC(F)(F)c1cccc(CCCl)c1 + Cl (hydrogen chloride)	chlorination of a saturated carbon	-118
CCc1cccc(C(F)(F)F)c1 + C (methane) → CCc1cccc(C)c1 + FC(F)F (fluoroform)	exchange of groups with methane	24
CCc1cccc(C(F)(F)F)c1 + ClCl (chlorine) → CCc1cc(Cl)cc(C(F)(F)F)c1 + Cl (hydrogen chloride)	chlorination of the aromatic ring	-120
CCc1cccc(C(F)(F)F)c1 + ClCl (chlorine) → CCc1ccc(Cl)c(C(F)(F)F)c1 + Cl (hydrogen chloride)	chlorination of the aromatic ring	-109
CCc1cccc(C(F)(F)F)c1 + O[N+](=O)[O-] (nitric acid) → CCc1cc(C(F)(F)F)ccc1[N+](=O)[O-] + O (water)	nitration of the aromatic ring with nitric acid	-112
CCc1cccc(C(F)(F)F)c1 + ClCl (chlorine) → CC(Cl)c1cccc(C(F)(F)F)c1 + Cl (hydrogen chloride)	chlorination of a saturated carbon	-123